## Proton affinities, computed (gas phase, 298.15 K, from a machine-learned potential, ±0.02 eV)

### COC(C)(O)Br

ion formed: atom, proton affinity (eV)
C[OH+]C(C)(O)Br: O, 7.978

### COC(C)(O)C#N

COC(C)(O)C#[NH+]: N, 8.124
C[OH+]C(C)(O)C#N: O, 7.816

### COC(C)(O)C(C)(C)C

C[OH+]C(C)(O)C(C)(C)C: O, 8.756

### COC(C)(O)C(C)=O

COC(C)(O)C(C)=[OH+]: O, 8.607
C[OH+]C(C)(O)C(C)=O: O, 8.517
COC(C)([OH2+])C(C)=O: O, 8.422

### COC(C)(O)C(N)=O

COC(C)(O)C(N)=[OH+]: O, 9.094